# Computed effects of one substituent (gas phase, 298.15 K, ±3 kJ/mol)

## Bond dissociation enthalpy

{"substituent": "benzyl", "molecule": "CC(=O)NCOC(=O)C(N)Cc1ccccc1", "product": "CC(=O)N[CH]OC(=O)C(N)Cc1ccccc1 + [H]", "bond_dissociation_enthalpy_kj_per_mol": 410.7}
{"substituent": "ethyl", "molecule": "CCC(N)C(=O)OCNC(C)=O", "product": "CCC(N)C(=O)O[CH]NC(C)=O + [H]", "bond_dissociation_enthalpy_kj_per_mol": 414.7}
{"substituent": "vinyl", "molecule": "C=CC(N)C(=O)OCNC(C)=O", "product": "C=CC(N)C(=O)O[CH]NC(C)=O + [H]", "bond_dissociation_enthalpy_kj_per_mol": 414.3}
{"substituent": "methylsulfonyl", "molecule": "CC(=O)NCOC(=O)C(N)S(C)(=O)=O", "product": "CC(=O)N[CH]OC(=O)C(N)S(C)(=O)=O + [H]", "bond_dissociation_enthalpy_kj_per_mol": 415.5}
{"substituent": "acetamido", "molecule": "CC(=O)NCOC(=O)C(N)NC(C)=O", "product": "CC(=O)N[CH]OC(=O)C(N)NC(C)=O + [H]", "bond_dissociation_enthalpy_kj_per_mol": 420.5}
{"substituent": "tert-butyl", "molecule": "CC(=O)NCOC(=O)C(N)C(C)(C)C", "product": "CC(=O)N[CH]OC(=O)C(N)C(C)(C)C + [H]", "bond_dissociation_enthalpy_kj_per_mol": 419.5}
{"substituent": "trifluoromethyl", "molecule": "CC(=O)NCOC(=O)C(N)C(F)(F)F", "product": "CC(=O)N[CH]OC(=O)C(N)C(F)(F)F + [H]", "bond_dissociation_enthalpy_kj_per_mol": 421.1}
{"substituent": "isopropyl", "molecule": "CC(=O)NCOC(=O)C(N)C(C)C", "product": "CC(=O)N[CH]OC(=O)C(N)C(C)C + [H]", "bond_dissociation_enthalpy_kj_per_mol": 411.3}

## Hydrogenation of the C=N bond with [H][H]

{"substituent": "phenyl", "molecule": "N=C(Br)Cc1ccccc1", "product": "NC(Br)Cc1ccccc1", "reaction_enthalpy_kj_per_mol": -100.1}
{"substituent": "trifluoromethyl", "molecule": "N=C(Br)CC(F)(F)F", "product": "NC(Br)CC(F)(F)F", "reaction_enthalpy_kj_per_mol": -106.0}
{"substituent": "carbamoyl", "molecule": "N=C(Br)CC(N)=O", "product": "NC(=O)CC(N)Br", "reaction_enthalpy_kj_per_mol": -108.9}
{"substituent": "H", "molecule": "CC(=N)Br", "product": "CC(N)Br", "reaction_enthalpy_kj_per_mol": -95.7}
{"substituent": "hydroxy", "molecule": "N=C(Br)CO", "product": "NC(Br)CO", "reaction_enthalpy_kj_per_mol": -100.1}
{"substituent": "ethynyl", "molecule": "C#CCC(=N)Br", "product": "C#CCC(N)Br", "reaction_enthalpy_kj_per_mol": -106.8}